Computed tautomers (isolated molecules, 298.15 K, ±2 kJ/mol)

| tautomer A | tautomer B | ΔH (A to B) (kJ/mol) | ΔG (A to B) (kJ/mol) |
| --- | --- | --- | --- |
| CC(=O)Oc1cccc(CCN)c1 | C=C(O)Oc1cccc(CCN)c1 | 102.9 | 104.9 |
| COCCC(=S)OCC(C)=O | COCC=C(S)OCC(C)=O | 68.1 | 62.4 |
| COCCC(=S)OCC(C)=O | C=C(O)COC(=S)CCOC | 37.4 | 41.7 |
| COCCC(=S)OCC(C)=O | C=C(O)COC(S)=CCOC | 108.5 | 106.6 |
| COCCC(=S)OCC(C)=O | COCCC(=S)OC=C(C)O | 51.3 | 50.9 |
| Sc1c(Cl)cccc1Br | S=C1C(Br)=CC=CC1Cl | 123.8 | 123.0 |